Computed reaction energies (isolated molecules, 298.15 K, ±3 kJ/mol)

| reaction | reaction enthalpy (kJ/mol) |
| --- | --- |
| CB(C)CC1CCC1 + chlorine (ClCl) → CB(CCl)CC1CCC1 + hydrogen chloride (Cl) | -110 |
| CB(C)CC1CCC1 + hydrogen ([H][H]) → CCCCCB(C)C | -136 |
| COC(O)CCO → COC=CCO + water (O) | 70 |
| COC(O)CCO → COC(O)CC=O + hydrogen ([H][H]) | 77 |
| ON=Cc1ncsn1 + nitric acid (O[N+](=O)[O-]) → O=[N+]([O-])c1nc(C=NO)ns1 + water (O) | -85 |
| ON=Cc1ncsn1 + chlorine (ClCl) → ON=Cc1nsc(Cl)n1 + hydrogen chloride (Cl) | -110 |
| CSc1cnccc1N + hydrogen peroxide (OO) → CS(=O)c1cnccc1N + water (O) | -217 |
| CSc1cnccc1N + chlorine (ClCl) → Nc1ccncc1SCCl + hydrogen chloride (Cl) | -113 |